Vibrations, calculated (gas phase, harmonic)

CS[C@@]1(Cl)CS[C@@]2(Br)O[C@H](Cl)[C@@H](C=O)C[C@]23CCC[C@@H]31, C13H17BrCl2O2S2

Vibrational wavenumbers, cm⁻¹: 39, 49, 85, 99, 100, 108, 137, 153, 154, 158, 172, 179, 199, 210, 217, 238, 248, 268, 284, 309, 332, 352, 361, 382, 398, 420, 448, 494, 501, 542, 605, 626, 685, 707, 726, 727, 757, 759, 781, 811, 819, 840, 860, 886, 911, 916, 939, 955, 968, 972, 991, 1000, 1018, 1031, 1068, 1073, 1082, 1113, 1128, 1150, 1156, 1170, 1216, 1240, 1241, 1255, 1268, 1276, 1281, 1293, 1295, 1323, 1340, 1353, 1358, 1371, 1373, 1387, 1413, 1421, 1454, 1481, 1484, 1490, 1497, 1508, 1522, 1774, 2918, 3036, 3052, 3055, 3059, 3068, 3072, 3080, 3100, 3102, 3111, 3126, 3134, 3135, 3141, 3151, 3151
Zero-point energy: 179.1 kcal/mol
Entropy at 298.15 K (vibrations below 60 cm^-1 counted as 60): 611.5 J/(mol K)
Rotational constants (GHz): 0.311, 0.191, 0.156

CS[C@@]1(Cl)CS[C@]2(Br)O[C@@H](Cl)[C@@H](C=O)C[C@@]23CCC[C@@H]31, C13H17BrCl2O2S2

Vibrational wavenumbers, cm⁻¹: 40, 62, 74, 89, 105, 118, 130, 133, 146, 151, 171, 186, 197, 206, 214, 220, 235, 249, 273, 297, 327, 338, 346, 372, 377, 413, 476, 496, 505, 550, 554, 598, 656, 680, 692, 719, 729, 757, 790, 805, 850, 854, 873, 893, 900, 923, 947, 962, 972, 978, 996, 1025, 1032, 1045, 1054, 1070, 1091, 1121, 1126, 1147, 1170, 1196, 1224, 1243, 1257, 1258, 1268, 1282, 1298, 1301, 1322, 1335, 1337, 1348, 1353, 1361, 1378, 1403, 1406, 1427, 1447, 1476, 1489, 1492, 1500, 1513, 1526, 1785, 2928, 3020, 3022, 3044, 3061, 3066, 3074, 3086, 3087, 3106, 3120, 3124, 3132, 3135, 3140, 3152, 3163
Zero-point energy: 179.0 kcal/mol
Entropy at 298.15 K (vibrations below 60 cm^-1 counted as 60): 618.7 J/(mol K)
Rotational constants (GHz): 0.289, 0.192, 0.154

CS[C@@]1(Cl)O[C@@H](C)CC[C@@H](N)[C@@H]1C, C9H18ClNOS

Vibrational wavenumbers, cm⁻¹: 55, 75, 100, 141, 151, 160, 175, 198, 221, 247, 260, 268, 302, 313, 331, 342, 369, 389, 411, 428, 454, 482, 574, 592, 611, 742, 780, 828, 839, 868, 898, 921, 965, 972, 984, 988, 1006, 1056, 1080, 1086, 1102, 1125, 1135, 1174, 1184, 1193, 1236, 1260, 1288, 1323, 1333, 1348, 1349, 1358, 1400, 1404, 1410, 1418, 1419, 1422, 1467, 1487, 1493, 1496, 1503, 1505, 1506, 1519, 1663, 2962, 3029, 3030, 3041, 3044, 3049, 3055, 3068, 3089, 3098, 3123, 3128, 3132, 3138, 3150, 3160, 3506, 3590
Zero-point energy: 168.1 kcal/mol
Entropy at 298.15 K (vibrations below 60 cm^-1 counted as 60): 502.3 J/(mol K)
Rotational constants (GHz): 0.744, 0.590, 0.430

CS[C@@]1(Cl)O[C@@H](C)CC[C@H](N)[C@@H]1C, C9H18ClNOS

Vibrational wavenumbers, cm⁻¹: 65, 75, 108, 140, 150, 161, 177, 200, 208, 220, 237, 253, 260, 281, 301, 316, 368, 382, 399, 435, 454, 505, 574, 615, 686, 740, 754, 796, 846, 856, 875, 925, 952, 970, 983, 991, 1011, 1016, 1053, 1092, 1117, 1126, 1148, 1164, 1188, 1195, 1215, 1273, 1290, 1326, 1346, 1354, 1358, 1379, 1391, 1398, 1410, 1415, 1418, 1438, 1467, 1485, 1492, 1496, 1499, 1500, 1505, 1513, 1675, 3016, 3028, 3037, 3042, 3046, 3049, 3055, 3078, 3092, 3102, 3121, 3125, 3131, 3137, 3150, 3160, 3517, 3595
Zero-point energy: 168.0 kcal/mol
Entropy at 298.15 K (vibrations below 60 cm^-1 counted as 60): 505.5 J/(mol K)
Rotational constants (GHz): 0.782, 0.596, 0.462

CS[C@@]1(Cl)O[C@@H](O)C[C@H](S(=O)(=O)NCCCCO)O1, C9H18ClNO6S2

Vibrational wavenumbers, cm⁻¹: 15, 23, 43, 47, 61, 73, 88, 103, 107, 132, 170, 173, 185, 199, 215, 237, 256, 292, 304, 317, 332, 345, 363, 376, 394, 420, 424, 448, 453, 468, 507, 529, 566, 596, 632, 698, 736, 753, 780, 828, 840, 876, 879, 898, 936, 964, 974, 992, 997, 1018, 1020, 1056, 1068, 1092, 1118, 1120, 1130, 1137, 1153, 1187, 1190, 1204, 1222, 1250, 1287, 1290, 1302, 1322, 1328, 1342, 1359, 1364, 1390, 1400, 1403, 1404, 1411, 1457, 1471, 1474, 1476, 1482, 1489, 1495, 1504, 1518, 1526, 3022, 3033, 3034, 3039, 3044, 3053, 3060, 3072, 3075, 3081, 3088, 3121, 3142, 3154, 3156, 3448, 3829, 3844
Zero-point energy: 184.1 kcal/mol
Entropy at 298.15 K (vibrations below 60 cm^-1 counted as 60): 637.1 J/(mol K)
Rotational constants (GHz): 0.395, 0.194, 0.186

CS[C@@]1(Cl)O[C@H](O)C[C@@H](S(=O)(=O)NCCCCO)O1, C9H18ClNO6S2

Vibrational wavenumbers, cm⁻¹: 13, 25, 32, 40, 56, 75, 95, 112, 120, 140, 151, 165, 174, 181, 214, 226, 242, 256, 274, 288, 304, 322, 338, 370, 407, 410, 415, 441, 460, 505, 522, 557, 566, 582, 638, 693, 732, 748, 766, 825, 839, 853, 874, 913, 936, 951, 966, 975, 985, 993, 997, 1070, 1077, 1096, 1100, 1102, 1114, 1116, 1142, 1157, 1188, 1204, 1224, 1251, 1265, 1278, 1297, 1329, 1345, 1351, 1354, 1389, 1394, 1403, 1406, 1408, 1420, 1421, 1452, 1462, 1471, 1479, 1486, 1497, 1503, 1513, 1517, 3015, 3026, 3029, 3032, 3057, 3071, 3075, 3079, 3088, 3091, 3097, 3107, 3149, 3154, 3159, 3563, 3824, 3844
Zero-point energy: 183.7 kcal/mol
Entropy at 298.15 K (vibrations below 60 cm^-1 counted as 60): 643.2 J/(mol K)
Rotational constants (GHz): 0.449, 0.148, 0.138